**Tautomeric equilibria, calculated (gas phase, 298.15 K, from a machine-learned potential, ±0.5 kcal/mol)**

| tautomer A | tautomer B | ΔH (A to B) (kcal/mol) | ΔG (A to B) (kcal/mol) | B at equilibrium (%) |
| --- | --- | --- | --- | --- |
| NC(O)=COC(=O)Cc1ccccc1 | NC(=O)COC(=O)Cc1ccccc1 | -25.8 | -25.6 | >99 |
| NC(O)=COC(O)=Cc1ccccc1 | NC(=O)COC(=O)Cc1ccccc1 | -47.8 | -48.0 | >99 |
| NC(=O)COC(O)=Cc1ccccc1 | NC(=O)COC(=O)Cc1ccccc1 | -23.0 | -23.5 | >99 |
| N=C(O)COC(=O)Cc1ccccc1 | NC(=O)COC(=O)Cc1ccccc1 | -12.5 | -12.8 | >99 |
| COC=C(O)N(C)CCc1ccccc1 | COCC(=O)N(C)CCc1ccccc1 | -24.0 | -24.0 | >99 |
| CN(C)c1nc(Br)n[nH]1 | CN(C)c1nnc(Br)[nH]1 | 7.6 | 7.6 | <1 |
| CN(C)c1n[nH]c(Br)n1 | CN(C)c1nnc(Br)[nH]1 | 7.9 | 7.8 | <1 |
| CC(O)=CC(C=CO)P(C)C | CC(=O)CC(CC=O)P(C)C | -15.5 | -16.1 | >99 |
| C=C(O)CC(CC=O)P(C)C | CC(=O)CC(CC=O)P(C)C | -12.9 | -13.1 | >99 |
| C=C(O)CC(C=CO)P(C)C | CC(=O)CC(CC=O)P(C)C | -19.0 | -19.2 | >99 |
| CC(=O)CC(C=CO)P(C)C | CC(=O)CC(CC=O)P(C)C | -6.0 | -6.2 | >99 |
| COc1ccc(C(=O)CC(C)=O)cc1 | COc1ccc(C(O)=CC(C)=O)cc1 | -2.3 | -1.9 | 96 |
| C=C(O)C=C(O)c1ccc(OC)cc1 | COc1ccc(C(O)=CC(C)=O)cc1 | -19.1 | -19.5 | >99 |
| COc1ccc(C(=O)C=C(C)O)cc1 | COc1ccc(C(O)=CC(C)=O)cc1 | 0.7 | 0.1 | 44 |
| C=C(O)CC(=O)c1ccc(OC)cc1 | COc1ccc(C(O)=CC(C)=O)cc1 | -13.4 | -13.9 | >99 |
| CC(C=C(O)O)=C(N)O | CC(CC(=O)O)C(N)=O | -42.4 | -42.6 | >99 |
| CC(C=C(O)O)C(=N)O | CC(CC(=O)O)C(N)=O | -35.5 | -36.2 | >99 |
| CC(CC(=O)O)=C(N)O | CC(CC(=O)O)C(N)=O | -21.9 | -21.9 | >99 |
| CC(CC(=O)O)C(=N)O | CC(CC(=O)O)C(N)=O | -12.9 | -13.4 | >99 |
| O=S(=O)(N=c1cccc[nH]1)c1nnc(C(F)F)s1 | O=S(=O)(Nc1ccccn1)c1nnc(C(F)F)s1 | -0.2 | -0.4 | 68 |
| CC(=O)OC(C=[N+]([O-])O)N(C)C | CC(=O)OC(C[N+](=O)[O-])N(C)C | -13.6 | -13.5 | >99 |
| C=C(O)OC(C=[N+]([O-])O)N(C)C | CC(=O)OC(C[N+](=O)[O-])N(C)C | -36.9 | -38.4 | >99 |
| C=C(O)OC(C[N+](=O)[O-])N(C)C | CC(=O)OC(C[N+](=O)[O-])N(C)C | -28.0 | -28.9 | >99 |